Effects of one substituent (computed, isolated molecules, 298.15 K, from a machine-learned potential, ±0.5 kcal/mol)

**Bond dissociation enthalpy**

| substituent | molecule | product | bond dissociation enthalpy (kcal/mol) |
| --- | --- | --- | --- |
| 2-furyl | FC(F)C[SiH2]c1ccco1 | [CH2]C(F)F + [SiH2]c1ccco1 | 89.2 |
| 4-methoxyphenyl | COc1ccc([SiH2]CC(F)F)cc1 | COc1ccc([SiH2])cc1 + [CH2]C(F)F | 89.2 |
| H | FC(F)C[SiH3] | [CH2]C(F)F + [SiH3] | 88.4 |
| 2-hydroxyethyl | OCC[SiH2]CC(F)F | OCC[SiH2] + [CH2]C(F)F | 92.2 |
| 4-nitrophenyl | O=[N+]([O-])c1ccc([SiH2]CC(F)F)cc1 | O=[N+]([O-])c1ccc([SiH2])cc1 + [CH2]C(F)F | 88.4 |
| methylsulfinyl | CS(=O)[SiH2]CC(F)F | CS(=O)[SiH2] + [CH2]C(F)F | 89.3 |

**Deprotonation enthalpy**

| substituent | molecule | product | deprotonation enthalpy (kcal/mol) |
| --- | --- | --- | --- |
| methoxymethyl | COCC(N)C(=O)NCP(C)C | COCC(N)C(=O)[N-]CP(C)C | 354.1 |
| aminomethyl | CP(C)CNC(=O)C(N)CN | CP(C)C[N-]C(=O)C(N)CN | 351.0 |
| H | CP(C)CNC(=O)CN | CP(C)C[N-]C(=O)CN | 353.4 |
| trifluoromethyl | CP(C)CNC(=O)C(N)C(F)(F)F | CP(C)C[N-]C(=O)C(N)C(F)(F)F | 345.3 |
| 4-methylphenyl | Cc1ccc(C(N)C(=O)NCP(C)C)cc1 | Cc1ccc(C(N)C(=O)[N-]CP(C)C)cc1 | 350.6 |
| 4-chlorophenyl | CP(C)CNC(=O)C(N)c1ccc(Cl)cc1 | CP(C)C[N-]C(=O)C(N)c1ccc(Cl)cc1 | 345.1 |

**Proton affinity**

| substituent | molecule | product | proton affinity (kcal/mol) |
| --- | --- | --- | --- |
| ethyl | C=CCCC(=O)OC(C=C)CC | C=CCCC(=[OH+])OC(C=C)CC | 209.8 |
| chloromethyl | C=CCCC(=O)OC(C=C)CCl | C=CCCC(=[OH+])OC(C=C)CCl | 206.3 |
| cyanomethyl | C=CCCC(=O)OC(C=C)CC#N | C=CCCC(=[OH+])OC(C=C)CC#N | 206.6 |
| 2-oxopropyl | C=CCCC(=O)OC(C=C)CC(C)=O | C=CCCC(=[OH+])OC(C=C)CC(C)=O | 214.2 |
| H | C=CCCC(=O)OCC=C | C=CCCC(=[OH+])OCC=C | 207.9 |
| 4-aminophenyl | C=CCCC(=O)OC(C=C)c1ccc(N)cc1 | C=CCCC(=[OH+])OC(C=C)c1ccc(N)cc1 | 213.9 |
| 2-furyl | C=CCCC(=O)OC(C=C)c1ccco1 | C=CCCC(=[OH+])OC(C=C)c1ccco1 | 207.6 |